Reaction enthalpies from bond strengths (calculated, isolated molecules, 298.15 K, bond dissociation enthalpies in kJ/mol, machine-learned potential, ±2 kJ/mol):

CSC1CCCC(C)N1 + CCl (chloromethane) -> CCC1CCCC(SC)N1 + Cl (hydrogen chloride)
Broken: C-H in CSC1CCCC(C)N1 427.3, C-Cl in CCl (chloromethane) 349.7
Formed: C-C in CCC1CCCC(SC)N1 375.4, H-Cl in Cl (hydrogen chloride) 431.1
ΔH = 777.0 - 806.5 = -29.5 kJ/mol